Reaction energies (computed, gas phase, 298.15 K, ±0.017 to 0.04 eV)

reaction: type; heat of reaction (eV); Gibbs energy of reaction (eV)
NC=C[SiH3] + water, O ⇌ NCC(O)[SiH3]: addition of water to the C=C bond; 0.049; 0.538
C=CC(=C=O)CCC(=O)O + ethylene, C=C ⇌ O=C(O)CCC1=CCCCC1=O: Diels-Alder reaction with ethylene; -2.205; -1.600
O=Cc1nc([N+](=O)[O-])co1 + methylamine, CN ⇌ CN=Cc1nc([N+](=O)[O-])co1 + water, O: imine formation with methylamine; -0.392; -0.337
COCc1cccc(CCO)c1 + chlorine, ClCl ⇌ COCc1cccc(CCO)c1Cl + hydrogen chloride, Cl: chlorination of the aromatic ring; -1.305; -1.275
COCN(c1ccc(Cl)c(O)c1)c1nn[nH]n1 + chlorine, ClCl ⇌ COCN(c1cc(O)c(Cl)c(Cl)c1)c1nn[nH]n1 + hydrogen chloride, Cl: chlorination of the aromatic ring; -1.139; -1.121
CC(=O)CNS(=O)(=O)c1cccc(C)c1 + hydroxylamine, NO ⇌ CC(CNS(=O)(=O)c1cccc(C)c1)=NO + water, O: oxime formation; -0.430; -0.361
CC(c1cnncn1)C(C#N)NO + nitric acid, O[N+](=O)[O-] ⇌ CC(c1cnnc([N+](=O)[O-])n1)C(C#N)NO + water, O: nitration of the aromatic ring with nitric acid; -0.976; -0.913
CC(C)c1cccc(-c2ccccc2)n1 + chlorine, ClCl ⇌ CC(C)c1ccc(Cl)c(-c2ccccc2)n1 + hydrogen chloride, Cl: chlorination of the aromatic ring; -1.131; -1.109